# Conformers (computed, gas phase, atoms numbered as in the SMILES, hydrogens last, ±0.1 kcal/mol)

## CCOc1nc(C(=O)[C@@H]2C[C@H]3CCCCC[C@@H]3N2)c[nH]1

{"conformer": "1", "shape": "C1-C2-O3-C4 -179°; C2-O3-C4-N5 1°; N5-C6-C7-O8 179°; C6-C7-C9-C10 -75°; hydrogen bond N18-H···O8 2.14 Å", "delta_e_kcal_per_mol": 0.00}
{"conformer": "2", "shape": "C1-C2-O3-C4 178°; C2-O3-C4-N5 -1°; N5-C6-C7-O8 178°; C6-C7-C9-C10 -73°; hydrogen bond N18-H···O8 2.13 Å", "delta_e_kcal_per_mol": 0.36}
{"conformer": "3", "shape": "C1-C2-O3-C4 80°; C2-O3-C4-N5 3°; N5-C6-C7-O8 176°; C6-C7-C9-C10 -72°", "delta_e_kcal_per_mol": 0.43}
{"conformer": "4", "shape": "C1-C2-O3-C4 -179°; C2-O3-C4-N5 0°; N5-C6-C7-O8 -179°; C6-C7-C9-C10 -75°", "delta_e_kcal_per_mol": 0.86}
{"conformer": "5", "shape": "C1-C2-O3-C4 79°; C2-O3-C4-N5 2°; N5-C6-C7-O8 179°; C6-C7-C9-C10 173°", "delta_e_kcal_per_mol": 2.56}

## CCOc1nc(C(=O)[C@@H]2C[C@H]3CCCCC[C@H]3N2)c[nH]1

{"conformer": "1", "shape": "C1-C2-O3-C4 -80°; C2-O3-C4-N5 -3°; N5-C6-C7-O8 176°; C6-C7-C9-C10 -73°", "delta_e_kcal_per_mol": 0.00}
{"conformer": "2", "shape": "C1-C2-O3-C4 178°; C2-O3-C4-N5 0°; N5-C6-C7-O8 -180°; C6-C7-C9-C10 176°", "delta_e_kcal_per_mol": 0.44}
{"conformer": "3", "shape": "C1-C2-O3-C4 180°; C2-O3-C4-N5 0°; N5-C6-C7-O8 179°; C6-C7-C9-C10 175°", "delta_e_kcal_per_mol": 0.45}
{"conformer": "4", "shape": "C1-C2-O3-C4 79°; C2-O3-C4-N5 3°; N5-C6-C7-O8 177°; C6-C7-C9-C10 -68°; hydrogen bond N18-H···O8 2.22 Å", "delta_e_kcal_per_mol": 2.55}

## CCOc1nc(C(=O)COC(F)(F)F)c(F)cc1OC(F)(F)F

{"conformer": "1", "shape": "C1-C2-O3-C4 -179°; C2-O3-C4-N5 -1°; N5-C6-C7-O8 -177°; C6-C7-C9-O10 -179°; C7-C9-O10-C11 -96°", "delta_e_kcal_per_mol": 0.00}
{"conformer": "2", "shape": "C1-C2-O3-C4 179°; C2-O3-C4-N5 0°; N5-C6-C7-O8 -179°; C6-C7-C9-O10 -180°; C7-C9-O10-C11 -179°", "delta_e_kcal_per_mol": 0.01}
{"conformer": "3", "shape": "C1-C2-O3-C4 180°; C2-O3-C4-N5 -1°; N5-C6-C7-O8 178°; C6-C7-C9-O10 -179°; C7-C9-O10-C11 97°", "delta_e_kcal_per_mol": 0.08}
{"conformer": "4", "shape": "C1-C2-O3-C4 79°; C2-O3-C4-N5 11°; N5-C6-C7-O8 155°; C6-C7-C9-O10 -54°; C7-C9-O10-C11 176°", "delta_e_kcal_per_mol": 0.39}
{"conformer": "5", "shape": "C1-C2-O3-C4 80°; C2-O3-C4-N5 4°; N5-C6-C7-O8 178°; C6-C7-C9-O10 180°; C7-C9-O10-C11 97°", "delta_e_kcal_per_mol": 0.42}

## CCOc1nc(C(=O)O)ncc1S(=O)(=O)Nc1ccc(CO)nn1

{"conformer": "1", "shape": "C1-C2-O3-C4 170°; C2-O3-C4-N5 6°; N5-C6-C7-O8 0°; C6-C7-O9-H30 0°; C11-C12-S13-O14 119°; hydrogen bond O9-H···N10 1.98 Å", "delta_e_kcal_per_mol": 0.00}
{"conformer": "2", "shape": "C1-C2-O3-C4 -83°; C2-O3-C4-N5 2°; N5-C6-C7-O8 1°; C6-C7-O9-H30 0°; C11-C12-S13-O14 124°; hydrogen bond O9-H···N10 1.98 Å", "delta_e_kcal_per_mol": 0.56}
{"conformer": "3", "shape": "C1-C2-O3-C4 171°; C2-O3-C4-N5 6°; N5-C6-C7-O8 10°; C6-C7-O9-H30 -180°; C11-C12-S13-O14 -14°; hydrogen bond O22-H···N23 2.00 Å", "delta_e_kcal_per_mol": 1.70}
{"conformer": "4", "shape": "C1-C2-O3-C4 79°; C2-O3-C4-N5 4°; N5-C6-C7-O8 -8°; C6-C7-O9-H30 -180°; C11-C12-S13-O14 122°", "delta_e_kcal_per_mol": 2.84}
{"conformer": "5", "shape": "C1-C2-O3-C4 171°; C2-O3-C4-N5 6°; N5-C6-C7-O8 -171°; C6-C7-O9-H30 180°; C11-C12-S13-O14 120°", "delta_e_kcal_per_mol": 3.35}

## CCOc1nc(C(=O)c2nncc(F)n2)nnc1C(C)C

{"conformer": "1", "shape": "C1-C2-O3-C4 -179°; C2-O3-C4-N5 0°; N5-C6-C7-O8 -26°; C6-C7-C9-N10 -55°; N17-C18-C19-C20 102°", "delta_e_kcal_per_mol": 0.00}
{"conformer": "2", "shape": "C1-C2-O3-C4 180°; C2-O3-C4-N5 0°; N5-C6-C7-O8 8°; C6-C7-C9-N10 -108°; N17-C18-C19-C20 101°", "delta_e_kcal_per_mol": 0.14}
{"conformer": "3", "shape": "C1-C2-O3-C4 81°; C2-O3-C4-N5 2°; N5-C6-C7-O8 23°; C6-C7-C9-N10 60°; N17-C18-C19-C20 -22°", "delta_e_kcal_per_mol": 0.29}
{"conformer": "4", "shape": "C1-C2-O3-C4 81°; C2-O3-C4-N5 1°; N5-C6-C7-O8 -16°; C6-C7-C9-N10 119°; N17-C18-C19-C20 -21°", "delta_e_kcal_per_mol": 0.37}
{"conformer": "5", "shape": "C1-C2-O3-C4 -179°; C2-O3-C4-N5 0°; N5-C6-C7-O8 24°; C6-C7-C9-N10 57°; N17-C18-C19-C20 117°", "delta_e_kcal_per_mol": 0.70}

## CCOc1nc(C(C)(C)C)ccc1O[C@@H]1NCCC[C@@H]1/C=N/O

{"conformer": "1", "shape": "C1-C2-O3-C4 -179°; C2-O3-C4-N5 -3°; N5-C6-C7-C8 59°; C12-C13-O14-C15 -87°; C13-O14-C15-N16 -84°; O14 on C15 axial; C21 on C20 equatorial", "delta_e_kcal_per_mol": 0.00}
{"conformer": "2", "shape": "C1-C2-O3-C4 -179°; C2-O3-C4-N5 -1°; N5-C6-C7-C8 -59°; C12-C13-O14-C15 -39°; C13-O14-C15-N16 -121°; O14 on C15 axial; C21 on C20 equatorial", "delta_e_kcal_per_mol": 1.51}
{"conformer": "3", "shape": "C1-C2-O3-C4 171°; C2-O3-C4-N5 8°; N5-C6-C7-C8 -59°; C12-C13-O14-C15 -130°; C13-O14-C15-N16 178°; O14 on C15 axial; C21 on C20 equatorial", "delta_e_kcal_per_mol": 1.66}
{"conformer": "4", "shape": "C1-C2-O3-C4 180°; C2-O3-C4-N5 1°; N5-C6-C7-C8 -124°; C12-C13-O14-C15 128°; C13-O14-C15-N16 -52°; O14 on C15 axial; C21 on C20 equatorial", "delta_e_kcal_per_mol": 1.76}